Conformers (calculated, isolated molecules, atoms numbered as in the SMILES, hydrogens last, ±0.004 eV):

C1CNC[C@H]2CCNCC[C@@H]2NC1:

| conformer | shape | relative energy (eV) |
| --- | --- | --- |
| 1 | hydrogen bond N12-H···N3 2.26 Å | 0.000 |
| 2 | differs in other angles | 0.080 |
| 3 | differs in other angles | 0.100 |
| 4 | differs in other angles | 0.100 |
| 5 | differs in other angles | 0.177 |

COC[C@H](Cl)CCOC(C)=O:

| conformer | shape | relative energy (eV) |
| --- | --- | --- |
| 1 | C1-O2-C3-C4 180°; O2-C3-C4-Cl5 -176°; C3-C4-C6-C7 -179°; C4-C6-C7-O8 177°; C6-C7-O8-C9 -83° | 0.000 |
| 2 | C1-O2-C3-C4 -177°; O2-C3-C4-Cl5 70°; C3-C4-C6-C7 -174°; C4-C6-C7-O8 56°; C6-C7-O8-C9 82° | 0.002 |
| 3 | C1-O2-C3-C4 74°; O2-C3-C4-Cl5 -179°; C3-C4-C6-C7 -174°; C4-C6-C7-O8 59°; C6-C7-O8-C9 82° | 0.002 |
| 4 | C1-O2-C3-C4 -177°; O2-C3-C4-Cl5 71°; C3-C4-C6-C7 -173°; C4-C6-C7-O8 60°; C6-C7-O8-C9 178° | 0.003 |
| 5 | C1-O2-C3-C4 177°; O2-C3-C4-Cl5 -68°; C3-C4-C6-C7 -176°; C4-C6-C7-O8 57°; C6-C7-O8-C9 81° | 0.010 |

CP(C)C/C(O)=C/[N+](=O)[O-]:

| conformer | shape | relative energy (eV) |
| --- | --- | --- |
| 1 | C1-P2-C4-C5 -49°; P2-C4-C5-O6 -80°; C4-C5-O6-H19 178°; C5-C7-N8-O9 0°; hydrogen bond O6-H···O9 1.68 Å | 0.000 |
| 2 | C1-P2-C4-C5 176°; P2-C4-C5-O6 -80°; C4-C5-O6-H19 178°; C5-C7-N8-O9 179°; hydrogen bond O6-H···O10 1.68 Å | 0.027 |
| 3 | C1-P2-C4-C5 78°; P2-C4-C5-O6 76°; C4-C5-O6-H19 -178°; C5-C7-N8-O9 0°; hydrogen bond O6-H···O9 1.69 Å | 0.031 |